# Computed enthalpies of homolysis of COC(=O)c1nnc[nH]1 (gas phase, 298.15 K, from a machine-learned potential, ±0.5 kcal/mol)

bond	radicals formed	enthalpy of homolysis (kcal/mol)
C-H	COC(=O)c1nn[c][nH]1 + [H]	119.3
C-C	CO[C]=O + [c]1nnc[nH]1	112.2
N-H	COC(=O)C1=NN=C[N]1 + [H]	108.5
C-O	C[O] + O=[C]c1nnc[nH]1	102.2
C-H	[CH2]OC(=O)c1nnc[nH]1 + [H]	99.8
C-O	[CH3] + [O]C(=O)c1nnc[nH]1	91.2